**Computed vibrations (isolated molecules, harmonic)**

CS[C@@H]1C[C@@H](S(N)(=O)=O)C[C@H]([C@@H](C)CF)S[C@H](F)O1, C10H19F2NO3S3

Vibrational wavenumbers, cm⁻¹: 32, 52, 58, 68, 78, 78, 88, 133, 143, 150, 172, 176, 192, 204, 209, 242, 258, 276, 284, 291, 321, 342, 360, 395, 398, 422, 439, 464, 470, 484, 515, 546, 562, 565, 641, 650, 696, 729, 753, 764, 828, 864, 886, 891, 920, 943, 944, 979, 983, 996, 1035, 1049, 1070, 1078, 1083, 1094, 1124, 1125, 1143, 1152, 1184, 1197, 1220, 1230, 1247, 1264, 1278, 1297, 1307, 1334, 1337, 1348, 1356, 1363, 1384, 1387, 1397, 1405, 1416, 1419, 1435, 1474, 1486, 1494, 1496, 1508, 1521, 1526, 1589, 3012, 3020, 3029, 3032, 3041, 3052, 3060, 3068, 3073, 3087, 3110, 3115, 3120, 3138, 3142, 3144, 3161, 3543, 3661
Zero-point energy: 797.8 kJ/mol
Entropy at 298.15 K (vibrations below 60 cm^-1 counted as 60): 629.6 J/(mol K)
Rotational constants (GHz): 0.344, 0.242, 0.181

CS[C@@H]1C[C@H](S(N)(=O)=O)c2ccccc21, C10H13NO2S2

Vibrational wavenumbers, cm⁻¹: 34, 52, 73, 94, 119, 152, 183, 202, 210, 236, 264, 296, 309, 395, 410, 431, 467, 492, 500, 533, 560, 601, 628, 647, 705, 729, 741, 776, 786, 864, 888, 903, 938, 950, 977, 979, 997, 1009, 1028, 1039, 1052, 1091, 1109, 1170, 1173, 1175, 1187, 1225, 1245, 1283, 1286, 1294, 1318, 1338, 1346, 1361, 1402, 1470, 1489, 1490, 1493, 1513, 1590, 1630, 1650, 3044, 3046, 3053, 3084, 3134, 3146, 3147, 3179, 3189, 3202, 3212, 3534, 3647
Zero-point energy: 581.4 kJ/mol
Entropy at 298.15 K (vibrations below 60 cm^-1 counted as 60): 503.7 J/(mol K)
Rotational constants (GHz): 0.680, 0.434, 0.310